# Reaction enthalpies from bond strengths (calculated, gas phase, 298.15 K, bond dissociation enthalpies in kJ/mol, ±2 kJ/mol)

COc1cnc(C2CC2)cn1 + [H][H] (hydrogen) -> C (methane) + Oc1cnc(C2CC2)cn1: ΔH -99.0 kJ/mol
  broken: C-O in COc1cnc(C2CC2)cn1 289.5, H-H in [H][H] (hydrogen) 435.4
  formed: C-H in C (methane) 438.0, O-H in Oc1cnc(C2CC2)cn1 385.9